**Bond dissociation enthalpies, computed (gas phase, 298.15 K, ±2 kJ/mol)**

C=CCC(Cl)CC[N+](=O)[O-]

| bond | radicals formed | bond dissociation enthalpy (kJ/mol) |
| --- | --- | --- |
| C-H | [CH]=CCC(Cl)CC[N+](=O)[O-] + hydrogen atom ([H]) | 468 |
| C-H | C=[C]CC(Cl)CC[N+](=O)[O-] + hydrogen atom ([H]) | 452 |
| C-C | vinyl radical ([CH]=C) + [CH2]C(Cl)CC[N+](=O)[O-] | 421 |
| C-H | C=CCC(Cl)[CH]C[N+](=O)[O-] + hydrogen atom ([H]) | 418 |
| C-H | C=CC[C](Cl)CC[N+](=O)[O-] + hydrogen atom ([H]) | 408 |
| C-H | C=CCC(Cl)C[CH][N+](=O)[O-] + hydrogen atom ([H]) | 408 |
| C-C | [CH2]C(Cl)CC=C + [CH2][N+](=O)[O-] | 380 |
| C-C | C=CC[CH]Cl + [CH2]C[N+](=O)[O-] | 377 |
| C-H | C=C[CH]C(Cl)CC[N+](=O)[O-] + hydrogen atom ([H]) | 361 |
| C-Cl | C=CC[CH]CC[N+](=O)[O-] + chlorine atom ([Cl]) | 356 |
| C-C | allyl radical ([CH2]C=C) + O=[N+]([O-])CC[CH]Cl | 311 |
| C-N | [CH2]CC(Cl)CC=C + O=[N+][O-] | 261 |

C=CCC(F)CCc1ccccc1

| bond | radicals formed | bond dissociation enthalpy (kJ/mol) |
| --- | --- | --- |
| C-F | C=CC[CH]CCc1ccccc1 + fluorine atom ([F]) | 485 |
| C-H | C=CCC(F)CCc1cc[c]cc1 + hydrogen atom ([H]) | 472 |
| C-H | C=CCC(F)CCc1[c]cccc1 + hydrogen atom ([H]) | 472 |
| C-H | C=CCC(F)CCc1c[c]ccc1 + hydrogen atom ([H]) | 471 |
| C-H | [CH]=CCC(F)CCc1ccccc1 + hydrogen atom ([H]) | 467 |
| C-H | C=[C]CC(F)CCc1ccccc1 + hydrogen atom ([H]) | 455 |
| C-C | [CH2]CC(F)CC=C + phenyl radical ([c]1ccccc1) | 433 |
| C-C | vinyl radical ([CH]=C) + [CH2]C(F)CCc1ccccc1 | 425 |
| C-H | C=CCC(F)[CH]Cc1ccccc1 + hydrogen atom ([H]) | 421 |
| C-H | C=CC[C](F)CCc1ccccc1 + hydrogen atom ([H]) | 414 |
| C-C | C=CC[CH]F + [CH2]Cc1ccccc1 | 389 |
| C-H | C=CCC(F)C[CH]c1ccccc1 + hydrogen atom ([H]) | 369 |
| C-H | C=C[CH]C(F)CCc1ccccc1 + hydrogen atom ([H]) | 364 |
| C-C | [CH2]C(F)CC=C + benzyl radical ([CH2]c1ccccc1) | 333 |
| C-C | allyl radical ([CH2]C=C) + F[CH]CCc1ccccc1 | 324 |